# Geometry, calculated (isolated molecules, Å, at the energy minimum)

49
C16H25N5O3
H -4.7991 -1.7766 -3.1428
H -5.5115 -3.2831 -3.6004
C 0.9329 0.6706 0.9778
H 2.2492 4.0391 3.1744
C -0.4005 0.9114 0.2677
C 2.1274 0.5015 0.0083
C 1.1450 1.8835 1.8927
C 0.3495 -0.7199 1.3647
H -0.5058 -3.6775 -2.3201
C -2.1220 -4.9044 -2.9134
H -1.6392 -5.8662 -2.9264
H 1.9202 3.1550 0.4840
H 1.7195 0.4282 4.1437
H 3.4671 0.6494 4.1369
C 2.3896 3.0993 3.7030
H -1.2192 2.1234 -1.1707
O 1.7671 0.3544 -1.3545
C -0.0821 3.1906 0.1659
H -1.6310 -0.9352 0.2812
O 0.4664 -2.4225 -0.9958
H -1.1179 1.1843 1.0573
N -0.3285 1.9960 -0.6976
H 1.1721 1.1009 -1.5366
C -0.1385 -1.3722 -1.0920
C -0.6803 -0.8998 -2.4245
N -3.4154 -4.7133 -3.1298
H 2.6883 -0.2448 2.8325
H -0.0653 -1.3376 -3.2097
H 0.2899 1.9317 2.5795
H -0.6618 0.1830 -2.4965
C 2.4143 1.9188 2.7391
H -0.9563 3.3562 0.8068
H 3.3180 3.1511 4.2713
C -0.5955 -0.6153 0.1297
C 2.5836 0.6092 3.5009
H 3.2726 2.0411 2.0700
H 1.5685 2.9854 4.4140
H -0.2090 -0.7045 2.2996
N 1.0720 3.0800 1.0311
C -2.1304 -1.3413 -2.5740
H 0.0505 4.0573 -0.4774
N -1.4525 -3.7711 -2.6635
O -3.0404 -0.5103 -2.5957
H 2.8130 1.3465 0.1123
H 1.0360 -1.5629 1.3529
C -3.5961 -3.3736 -2.9804
N -4.8118 -2.7820 -3.0845
C -2.3897 -2.7390 -2.6852
H 2.6870 -0.3947 0.2746
SMILES: CC(C)[C@H]1NCN[C@H]2[C@@H](C(=O)CC(=O)c3[nH]cnc3N)C[C@@]21CO